Bond dissociation enthalpies, computed (isolated molecules, 298.15 K, machine-learned potential, ±3 kJ/mol)

COC(=O)COC(=O)c1cccc(CO)c1:

bond  radicals formed                       bond dissociation enthalpy (kJ/mol)
C-H   COC(=O)COC(=O)c1[c]c(CO)ccc1 + [H]    480.5
C-H   COC(=O)COC(=O)c1[c]ccc(CO)c1 + [H]    476.9
C-H   COC(=O)COC(=O)c1cc[c]c(CO)c1 + [H]    475.0
C-H   COC(=O)COC(=O)c1c[c]cc(CO)c1 + [H]    472.5
C-C   COC(=O)CO[C]=O + OCc1c[c]ccc1         456.3
O-H   COC(=O)COC(=O)c1cccc(C[O])c1 + [H]    439.6
C-O   COC(=O)C[O] + O=[C]c1cccc(CO)c1       427.0
C-O   C[O] + O=[C]COC(=O)c1cccc(CO)c1       420.2
C-H   [CH2]OC(=O)COC(=O)c1cccc(CO)c1 + [H]  418.0
C-C   COC(=O)COC(=O)c1c[c]ccc1 + [CH2]O     416.4
C-H   COC(=O)[CH]OC(=O)c1cccc(CO)c1 + [H]   387.5
C-C   CO[C]=O + [CH2]OC(=O)c1cccc(CO)c1     379.1
C-O   [CH3] + [O]C(=O)COC(=O)c1cccc(CO)c1   375.1
C-H   COC(=O)COC(=O)c1cccc([CH]O)c1 + [H]   348.2
C-O   [CH2]C(=O)OC + [O]C(=O)c1cccc(CO)c1   347.7
C-O   [CH2]c1cccc(C(=O)OCC(=O)OC)c1 + [OH]  341.9

COC(=O)COC(=O)c1cccc(F)c1:

bond  radicals formed                      bond dissociation enthalpy (kJ/mol)
C-F   COC(=O)COC(=O)c1c[c]ccc1 + [F]       528.5
C-H   COC(=O)COC(=O)c1[c]c(F)ccc1 + [H]    486.9
C-H   COC(=O)COC(=O)c1cc[c]c(F)c1 + [H]    482.7
C-H   COC(=O)COC(=O)c1[c]ccc(F)c1 + [H]    480.1
C-H   COC(=O)COC(=O)c1c[c]cc(F)c1 + [H]    474.2
C-C   COC(=O)CO[C]=O + Fc1c[c]ccc1         454.8
C-O   COC(=O)C[O] + O=[C]c1cccc(F)c1       427.8
C-O   C[O] + O=[C]COC(=O)c1cccc(F)c1       420.5
C-H   [CH2]OC(=O)COC(=O)c1cccc(F)c1 + [H]  418.3
C-H   COC(=O)[CH]OC(=O)c1cccc(F)c1 + [H]   387.7
C-C   CO[C]=O + [CH2]OC(=O)c1cccc(F)c1     378.9
C-O   [CH3] + [O]C(=O)COC(=O)c1cccc(F)c1   376.2
C-O   [CH2]C(=O)OC + [O]C(=O)c1cccc(F)c1   349.3

COC(=O)COC(=O)c1cccc(N(C)C)c1:

bond  radicals formed                          bond dissociation enthalpy (kJ/mol)
C-H   COC(=O)COC(=O)c1[c]ccc(N(C)C)c1 + [H]    480.4
C-H   COC(=O)COC(=O)c1c[c]cc(N(C)C)c1 + [H]    470.6
C-H   COC(=O)COC(=O)c1[c]c(N(C)C)ccc1 + [H]    470.5
C-H   COC(=O)COC(=O)c1cc[c]c(N(C)C)c1 + [H]    465.6
C-C   COC(=O)CO[C]=O + CN(C)c1c[c]ccc1         456.9
C-O   COC(=O)C[O] + CN(C)c1cccc([C]=O)c1       425.4
C-H   [CH2]OC(=O)COC(=O)c1cccc(N(C)C)c1 + [H]  418.9
C-O   C[O] + CN(C)c1cccc(C(=O)OC[C]=O)c1       418.9
C-N   COC(=O)COC(=O)c1c[c]ccc1 + C[N]C         398.6
C-H   COC(=O)[CH]OC(=O)c1cccc(N(C)C)c1 + [H]   384.1
C-C   CO[C]=O + [CH2]OC(=O)c1cccc(N(C)C)c1     377.9
C-H   [CH2]N(C)c1cccc(C(=O)OCC(=O)OC)c1 + [H]  377.1
C-O   [CH3] + CN(C)c1cccc(C(=O)OCC([O])=O)c1   372.9
C-O   [CH2]C(=O)OC + CN(C)c1cccc(C([O])=O)c1   344.7
C-N   C[N]c1cccc(C(=O)OCC(=O)OC)c1 + [CH3]     295.8

COC(=O)COC(=O)c1cccc(N)c1:

bond  radicals formed                      bond dissociation enthalpy (kJ/mol)
C-H   COC(=O)COC(=O)c1[c]ccc(N)c1 + [H]    480.0
C-H   COC(=O)COC(=O)c1[c]c(N)ccc1 + [H]    478.9
C-H   COC(=O)COC(=O)c1cc[c]c(N)c1 + [H]    473.9
C-H   COC(=O)COC(=O)c1c[c]cc(N)c1 + [H]    471.8
C-C   COC(=O)CO[C]=O + Nc1c[c]ccc1         456.5
C-N   COC(=O)COC(=O)c1c[c]ccc1 + [NH2]     437.8
C-O   COC(=O)C[O] + Nc1cccc([C]=O)c1       425.6
C-O   C[O] + Nc1cccc(C(=O)OC[C]=O)c1       419.3
C-H   [CH2]OC(=O)COC(=O)c1cccc(N)c1 + [H]  418.0
C-H   COC(=O)[CH]OC(=O)c1cccc(N)c1 + [H]   385.0
N-H   COC(=O)COC(=O)c1cccc([NH])c1 + [H]   384.4
C-C   CO[C]=O + [CH2]OC(=O)c1cccc(N)c1     378.1
C-O   [CH3] + Nc1cccc(C(=O)OCC([O])=O)c1   373.8
C-O   [CH2]C(=O)OC + Nc1cccc(C([O])=O)c1   345.6

COC(=O)COC(=O)c1cccc(OC)c1:

bond  radicals formed                       bond dissociation enthalpy (kJ/mol)
C-H   COC(=O)COC(=O)c1[c]ccc(OC)c1 + [H]    480.6
C-H   COC(=O)COC(=O)c1[c]c(OC)ccc1 + [H]    475.4
C-H   COC(=O)COC(=O)c1cc[c]c(OC)c1 + [H]    472.9
C-H   COC(=O)COC(=O)c1c[c]cc(OC)c1 + [H]    472.8
C-C   COC(=O)CO[C]=O + COc1c[c]ccc1         455.8
C-O   COC(=O)COC(=O)c1c[c]ccc1 + C[O]       427.6
C-O   COC(=O)C[O] + COc1cccc([C]=O)c1       424.8
C-O   C[O] + COc1cccc(C(=O)OC[C]=O)c1       418.4
C-H   [CH2]OC(=O)COC(=O)c1cccc(OC)c1 + [H]  417.9
C-H   [CH2]Oc1cccc(C(=O)OCC(=O)OC)c1 + [H]  409.1
C-H   COC(=O)[CH]OC(=O)c1cccc(OC)c1 + [H]   384.1
C-C   CO[C]=O + [CH2]OC(=O)c1cccc(OC)c1     377.2
C-O   [CH3] + COc1cccc(C(=O)OCC([O])=O)c1   373.1
C-O   [CH2]C(=O)OC + COc1cccc(C([O])=O)c1   345.6
C-O   COC(=O)COC(=O)c1cccc([O])c1 + [CH3]   277.6

COC(=O)COC(=O)c1cccc(S)c1:

bond  radicals formed                      bond dissociation enthalpy (kJ/mol)
C-H   COC(=O)COC(=O)c1[c]ccc(S)c1 + [H]    479.1
C-H   COC(=O)COC(=O)c1[c]c(S)ccc1 + [H]    476.8
C-H   COC(=O)COC(=O)c1cc[c]c(S)c1 + [H]    474.8
C-H   COC(=O)COC(=O)c1c[c]cc(S)c1 + [H]    473.0
C-C   COC(=O)CO[C]=O + Sc1c[c]ccc1         455.4
C-O   COC(=O)C[O] + O=[C]c1cccc(S)c1       427.1
C-O   C[O] + O=[C]COC(=O)c1cccc(S)c1       420.3
C-H   [CH2]OC(=O)COC(=O)c1cccc(S)c1 + [H]  418.2
C-H   COC(=O)[CH]OC(=O)c1cccc(S)c1 + [H]   386.8
C-C   CO[C]=O + [CH2]OC(=O)c1cccc(S)c1     378.9
C-O   [CH3] + [O]C(=O)COC(=O)c1cccc(S)c1   375.4
C-S   COC(=O)COC(=O)c1c[c]ccc1 + [SH]      367.5
C-O   [CH2]C(=O)OC + [O]C(=O)c1cccc(S)c1   348.3
S-H   COC(=O)COC(=O)c1cccc([S])c1 + [H]    339.1

COC(=O)COC(=O)c1cccc(SC)c1:

bond  radicals formed                       bond dissociation enthalpy (kJ/mol)
C-H   COC(=O)COC(=O)c1[c]ccc(SC)c1 + [H]    478.9
C-H   COC(=O)COC(=O)c1[c]c(SC)ccc1 + [H]    477.9
C-H   COC(=O)COC(=O)c1cc[c]c(SC)c1 + [H]    474.5
C-H   COC(=O)COC(=O)c1c[c]cc(SC)c1 + [H]    472.5
C-C   COC(=O)CO[C]=O + CSc1c[c]ccc1         456.7
C-O   COC(=O)C[O] + CSc1cccc([C]=O)c1       426.5
C-O   C[O] + CSc1cccc(C(=O)OC[C]=O)c1       419.9
C-H   [CH2]OC(=O)COC(=O)c1cccc(SC)c1 + [H]  417.8
C-H   [CH2]Sc1cccc(C(=O)OCC(=O)OC)c1 + [H]  395.5
C-H   COC(=O)[CH]OC(=O)c1cccc(SC)c1 + [H]   385.2
C-C   CO[C]=O + [CH2]OC(=O)c1cccc(SC)c1     378.6
C-O   [CH3] + CSc1cccc(C(=O)OCC([O])=O)c1   374.8
C-S   COC(=O)COC(=O)c1c[c]ccc1 + C[S]       363.6
C-O   [CH2]C(=O)OC + CSc1cccc(C([O])=O)c1   347.4
C-S   COC(=O)COC(=O)c1cccc([S])c1 + [CH3]   286.0

COC(=O)c1cccc(C(=O)OCC(C)(C)C)c1:

bond  radicals formed                             bond dissociation enthalpy (kJ/mol)
C-H   COC(=O)c1[c]c(C(=O)OCC(C)(C)C)ccc1 + [H]    479.1
C-H   COC(=O)c1cc[c]c(C(=O)OCC(C)(C)C)c1 + [H]    476.6
C-H   COC(=O)c1[c]ccc(C(=O)OCC(C)(C)C)c1 + [H]    476.6
C-H   COC(=O)c1c[c]cc(C(=O)OCC(C)(C)C)c1 + [H]    474.0
C-C   CO[C]=O + CC(C)(C)COC(=O)c1c[c]ccc1         451.4
C-C   COC(=O)c1c[c]ccc1 + CC(C)(C)CO[C]=O         450.8
C-H   [CH2]C(C)(C)COC(=O)c1cccc(C(=O)OC)c1 + [H]  429.3
C-O   C[O] + CC(C)(C)COC(=O)c1cccc([C]=O)c1       422.3
C-O   COC(=O)c1cccc([C]=O)c1 + CC(C)(C)C[O]       420.7
C-H   [CH2]OC(=O)c1cccc(C(=O)OCC(C)(C)C)c1 + [H]  415.4
C-H   COC(=O)c1cccc(C(=O)O[CH]C(C)(C)C)c1 + [H]   412.7
C-O   COC(=O)c1cccc(C([O])=O)c1 + [CH2]C(C)(C)C   383.1
C-C   COC(=O)c1cccc(C(=O)OC[C](C)C)c1 + [CH3]     368.4
C-O   [CH3] + CC(C)(C)COC(=O)c1cccc(C([O])=O)c1   368.0
C-C   [CH2]OC(=O)c1cccc(C(=O)OC)c1 + C[C](C)C     367.7